## Computed proton affinities (gas phase, 298.15 K, from a machine-learned potential, ±0.5 kcal/mol)

### CC(=O)NC1OC1CN

ion formed: atom; proton affinity (kcal/mol)
CC(=O)NC1OC1C[NH3+]: N; 226.4
CC(=[OH+])NC1OC1CN: O; 218.6

### CN(C)c1cocc1O

C[NH+](C)c1cocc1O: N; 222.4